## Computed enthalpies of isomers (gas phase, 298.15 K)

### C3H4F3NS (±0.4 kcal/mol)

| isomer | relative enthalpy (kcal/mol) |
| --- | --- |
| N=C(CS)C(F)(F)F | 0.0 |
| FC(F)(F)/C=N/CS | 8.6 |

### C6H9NOSi (±0.4 kcal/mol)

| isomer | relative enthalpy (kcal/mol) |
| --- | --- |
| CO[SiH2]c1ccncc1 | 17.9 |
| CC#C[C@@H]1NC(=O)[C@@H]1[SiH3] | 79.4 |
| C#CC[C@@H]1NC(=O)[C@H]1[SiH3] | 81.0 |
| C=CCc1cc([SiH3])no1 | 82.1 |
| COc1ncccc1[SiH3] | 40.7 |
| C#CC[C@@H]1C(=O)N[C@H]1[SiH3] | 86.1 |
| C#CCCO[SiH2]CC#N | 53.5 |
| O[SiH2]Cc1ccncc1 | 0.0 |
| [SiH3]c1cc(C2CC2)no1 | 87.5 |
| C#CC[SiH2]OCCC#N | 54.4 |
| CC#C[C@@H]1C(=O)N[C@@H]1[SiH3] | 83.7 |
| [SiH3]OCc1ccncc1 | 23.0 |

### C8H13ClO2 (±0.5 kcal/mol)

| isomer | relative enthalpy (kcal/mol) |
| --- | --- |
| O=C(CCCl)OCC1CCC1 | 14.6 |
| C=C[C@@H](CCl)O/C=C\CCO | 43.7 |
| CC(C)CC(=O)/C=C(\O)CCl | 1.8 |
| C=CCCC[C@@H](Cl)C(=O)OC | 14.5 |
| CC(C)CC(=O)C(=O)CCCl | 6.5 |
| CC(C)(C)CC(=O)C(=O)CCl | 8.4 |
| C=CC[C@@H](C)OC(=O)CCCl | 6.7 |
| C=CCCC[C@@H](Cl)CC(=O)O | 0.0 |

### C10H17N5O3S2 (±0.9 kcal/mol)

| isomer | relative enthalpy (kcal/mol) |
| --- | --- |
| CSc1cnc(S(=O)(=O)NC(C)(C)C)c(N(N)C=O)n1 | 0.0 |
| O=S(=O)(N[C@@H]1CCN[C@@H]2OCCC[C@H]2C1)c1nnns1 | 24.3 |
| O=S(=O)(CCN[C@@H]1CCC[C@@H]1/C=N/O)c1n[nH]c(S)n1 | 35.4 |